Reaction enthalpies from bond strengths, calculated (isolated molecules, 298.15 K, bond dissociation enthalpies in kJ/mol, from a machine-learned potential, ±1.8 kJ/mol):

C=C(C)C#[N+][O-] + Cl -> C=C(C)Cl + C#[N+][O-]; broken C-C in C=C(C)C#[N+][O-] 447, Cl-H in Cl 431; formed C-Cl in C=C(C)Cl 393, C-H in C#[N+][O-] 438; ΔH 878 - 831 = 47 kJ/mol

C=CC#[N+][O-] + N -> NC#[N+][O-] + C=C; broken C-C in C=CC#[N+][O-] 455, N-H in N 449; formed C-N in NC#[N+][O-] 364, C-H in C=C 462; ΔH 904 - 826 = 78 kJ/mol